# Vibrations of C=C[C@H](F)O/C=C/C(C)(C)C, C9H15FO (computed, gas phase, harmonic)

Frequencies (harmonic, cm-1): 39, 56, 88, 108, 123, 207, 239, 248, 268, 291, 315, 336, 344, 360, 390, 435, 475, 490, 604, 628, 699, 804, 841, 929, 944, 952, 961, 961, 967, 980, 1010, 1025, 1049, 1052, 1077, 1179, 1211, 1246, 1254, 1309, 1312, 1341, 1369, 1374, 1381, 1398, 1402, 1428, 1480, 1486, 1491, 1495, 1510, 1511, 1527, 1704, 1710, 3024, 3026, 3031, 3059, 3100, 3103, 3106, 3108, 3110, 3113, 3152, 3169, 3191, 3229, 3247
Zero-point energy: 140.4 kcal/mol
Entropy at 298.15 K (vibrations below 60 cm^-1 counted as 60): 464.0 J/(mol K)
Rotational constants (GHz): 2.366, 0.462, 0.454